## Conformers, computed (gas phase, atoms numbered as in the SMILES, hydrogens last, ±0.004 eV)

### C#CC/C=C/C=C\C=C/c1ccco1

conformer: shape, relative energy (eV)
1: C2-C3-C4-C5 0°; C4-C5-C6-C7 -180°; C6-C7-C8-C9 180°; C8-C9-C10-C11 -180°, 0.000
2: C2-C3-C4-C5 -122°; C4-C5-C6-C7 -178°; C6-C7-C8-C9 -180°; C8-C9-C10-C11 -178°, 0.033
3: C2-C3-C4-C5 -2°; C4-C5-C6-C7 178°; C6-C7-C8-C9 171°; C8-C9-C10-C11 -24°, 0.034
4: C2-C3-C4-C5 -126°; C4-C5-C6-C7 178°; C6-C7-C8-C9 170°; C8-C9-C10-C11 -24°, 0.067
5: C2-C3-C4-C5 -121°; C4-C5-C6-C7 -178°; C6-C7-C8-C9 -171°; C8-C9-C10-C11 23°, 0.068

### C#CC/C=C/C=C\C=C\c1ccco1

1: C2-C3-C4-C5 0°; C4-C5-C6-C7 -180°; C6-C7-C8-C9 -180°; C8-C9-C10-C11 180°, 0.000
2: C2-C3-C4-C5 -123°; C4-C5-C6-C7 -179°; C6-C7-C8-C9 179°; C8-C9-C10-C11 180°, 0.030
3: C2-C3-C4-C5 0°; C4-C5-C6-C7 180°; C6-C7-C8-C9 -180°; C8-C9-C10-C11 0°, 0.051
4: C2-C3-C4-C5 122°; C4-C5-C6-C7 179°; C6-C7-C8-C9 -180°; C8-C9-C10-C11 0°, 0.087
5: C2-C3-C4-C5 0°; C4-C5-C6-C7 -42°; C6-C7-C8-C9 175°; C8-C9-C10-C11 -180°, 0.139

### COc1ccc(B(O)O)[nH]1

1: C1-O2-C3-C4 0°; C5-C6-B7-O8 -1°; C6-B7-O8-H16 0°; C6-B7-O9-H17 180°, 0.000
2: C1-O2-C3-C4 -176°; C5-C6-B7-O8 0°; C6-B7-O8-H16 0°; C6-B7-O9-H17 180°, 0.130
3: C1-O2-C3-C4 -1°; C5-C6-B7-O8 0°; C6-B7-O8-H16 180°; C6-B7-O9-H17 -180°, 0.143

### C#C[C@]1(C(=O)c2ccccc2)C[C@@H]1OC(=O)n1nccn1

1: C2-C3-C4-O5 -154°; C3-C4-C6-C7 -151°; C12-C13-O14-C15 -149°; C13-O14-C15-O16 -3°; O14-C15-N17-N18 179°, 0.000
2: C2-C3-C4-O5 167°; C3-C4-C6-C7 -35°; C12-C13-O14-C15 -151°; C13-O14-C15-O16 -5°; O14-C15-N17-N18 -3°, 0.071

### c1cc2ncc(O[C@H](c3cnns3)n3ccnn3)cc2cn1

1: C5-C6-O7-C8 176°; C6-O7-C8-C9 -164°; O7-C8-C9-C10 10°; O7-C8-N14-C15 59°, 0.000
2: C5-C6-O7-C8 2°; C6-O7-C8-C9 -168°; O7-C8-C9-C10 -153°; O7-C8-N14-C15 52°, 0.083
3: C5-C6-O7-C8 -10°; C6-O7-C8-C9 -160°; O7-C8-C9-C10 11°; O7-C8-N14-C15 57°, 0.106
4: C5-C6-O7-C8 -178°; C6-O7-C8-C9 -77°; O7-C8-C9-C10 158°; O7-C8-N14-C15 70°, 0.109

### CO[C@H]1O[C@H](B(O)O)[C@H](C(C)(C)C)O1

1: C1-O2-C3-O4 176°; O4-C5-B6-O7 -11°; C5-B6-O7-H20 0°; C5-B6-O8-H21 -176°; C5-C9-C10-C11 -175°; hydrogen bond O7-H···O4 2.10 Å, 0.000
2: C1-O2-C3-O4 -63°; O4-C5-B6-O7 144°; C5-B6-O7-H20 -179°; C5-B6-O8-H21 178°; C5-C9-C10-C11 -62°, 0.262
3: C1-O2-C3-O4 -57°; O4-C5-B6-O7 -22°; C5-B6-O7-H20 176°; C5-B6-O8-H21 178°; C5-C9-C10-C11 -176°, 0.272
4: C1-O2-C3-O4 64°; O4-C5-B6-O7 146°; C5-B6-O7-H20 -180°; C5-B6-O8-H21 179°; C5-C9-C10-C11 60°, 0.311